**Conformers (computed, gas phase, atoms numbered as in the SMILES, hydrogens last, from a machine-learned potential, ±0.4 kJ/mol)**

C[C@H](c1ccc(NO)c(O)c1)c1ncnc2ccccc12:

conformer	shape	relative energy (kJ/mol)
1	C1-C2-C3-C4 -74°; C5-C6-N7-O8 -72°; C6-N7-O8-H29 -123°; C6-C9-O10-H30 5°; C1-C2-C12-N13 19°	0.0
2	C1-C2-C3-C4 103°; C5-C6-N7-O8 31°; C6-N7-O8-H29 -124°; C6-C9-O10-H30 177°; C1-C2-C12-N13 20°	0.4
3	C1-C2-C3-C4 -74°; C5-C6-N7-O8 132°; C6-N7-O8-H29 149°; C6-C9-O10-H30 21°; C1-C2-C12-N13 20°; hydrogen bond O10-H···O8 1.94 Å	1.8
4	C1-C2-C3-C4 -72°; C5-C6-N7-O8 125°; C6-N7-O8-H29 -49°; C6-C9-O10-H30 11°; C1-C2-C12-N13 20°; hydrogen bond O10-H···O8 2.02 Å	2.9

COC(=O)c1cocc1O:

conformer	shape	relative energy (kJ/mol)
1	C1-O2-C3-O4 0°; O2-C3-C5-C6 0°; C8-C9-O10-H16 -180°; hydrogen bond O10-H···O4 1.97 Å	0.0
2	C1-O2-C3-O4 0°; O2-C3-C5-C6 179°; C8-C9-O10-H16 -180°	8.8
3	C1-O2-C3-O4 0°; O2-C3-C5-C6 180°; C8-C9-O10-H16 1°	29.7
4	C1-O2-C3-O4 0°; O2-C3-C5-C6 0°; C8-C9-O10-H16 -1°	31.2

16
COC(=O)c1cocc1O conformer 1, 0.0 kJ/mol
C -0.5267 -2.9429 -0.0457
O 0.0036 -1.7025 0.4419
C -0.3036 -0.6382 -0.3004
O -0.9786 -0.6941 -1.3113
C 0.2409 0.6110 0.2040
C 1.0053 0.8689 1.3017
O 1.2775 2.1773 1.3844
C 0.6762 2.8008 0.3141
C 0.0286 1.8777 -0.4385
O -0.6780 2.0794 -1.5647
H -0.1440 -3.1490 -1.0413
H -1.6115 -2.9004 -0.0791
H -0.1923 -3.6947 0.6587
H 1.4065 0.2355 2.0708
H 0.8035 3.8625 0.2423
H -1.0074 1.2089 -1.8369

16
COC(=O)c1cocc1O conformer 2, 8.8 kJ/mol
C -1.9337 0.9173 1.8618
O -0.8862 0.7456 0.8971
C -0.6784 -0.5403 0.5167
O -1.3198 -1.4630 0.9460
C 0.4052 -0.6222 -0.4575
C 0.8666 -1.7704 -1.0276
O 1.8681 -1.5103 -1.8759
C 2.0760 -0.1518 -1.8680
C 1.2038 0.4368 -1.0136
O 1.1159 1.7564 -0.7489
H -1.9714 1.9810 2.0650
H -1.7041 0.3593 2.7647
H -2.8779 0.5684 1.4538
H 0.5708 -2.7963 -0.9101
H 2.8553 0.2226 -2.5017
H 0.4098 1.8668 -0.1019

16
COC(=O)c1cocc1O conformer 3, 29.7 kJ/mol
C -0.9906 2.6726 0.7871
O -0.7926 1.3435 0.2941
C 0.4349 0.8571 0.5061
O 1.3154 1.4677 1.0636
C 0.5911 -0.5058 -0.0169
C 1.7551 -1.2053 0.0775
O 1.6381 -2.4233 -0.4716
C 0.3550 -2.5295 -0.9438
C -0.3259 -1.3833 -0.6897
O -1.6089 -1.0650 -0.9826
H -2.0198 2.9163 0.5519
H -0.3084 3.3621 0.2970
H -0.8205 2.7067 1.8599
H 2.7051 -0.9440 0.5050
H 0.0927 -3.4558 -1.4185
H -2.0206 -1.8140 -1.4190

16
COC(=O)c1cocc1O conformer 4, 31.2 kJ/mol
C 1.0417 -2.1592 -1.9509
O 0.9279 -0.8948 -1.2909
C -0.0286 -0.8557 -0.3412
O -0.7297 -1.7935 -0.0632
C -0.0882 0.4665 0.2895
C 0.6985 1.5397 -0.0004
O 0.3805 2.5956 0.7645
C -0.6487 2.2047 1.5830
C -0.9705 0.9104 1.3313
O -1.9146 0.1287 1.9001
H 1.8343 -2.0361 -2.6795
H 0.1058 -2.4165 -2.4397
H 1.2940 -2.9379 -1.2359
H 1.4951 1.6720 -0.7081
H -1.0247 2.9411 2.2673
H -2.3730 0.6350 2.5742

OB(O)[C@]12CC[C@H]1C[C@H]1CSCN[C@H]1CO2:

conformer	shape	relative energy (kJ/mol)
1	H17-O1-B2-O3 2°; O1-B2-O3-H18 -179°; O1-B2-C4-C5 72°; hydrogen bond O3-H···O16 2.26 Å	0.0
2	H17-O1-B2-O3 -179°; O1-B2-O3-H18 2°; O1-B2-C4-C5 -101°; hydrogen bond O1-H···O16 2.29 Å	6.6
3	H17-O1-B2-O3 -179°; O1-B2-O3-H18 -178°; O1-B2-C4-C5 -94°	11.1
4	H17-O1-B2-O3 0°; O1-B2-O3-H18 -179°; O1-B2-C4-C5 -110°	11.9
5	H17-O1-B2-O3 2°; O1-B2-O3-H18 0°; O1-B2-C4-C5 60°	24.8

OB(O)[C@]12CC[C@H]1C[C@H]1CSCN[C@@H]1CO2:

conformer	shape	relative energy (kJ/mol)
1	H17-O1-B2-O3 2°; O1-B2-O3-H18 -179°; O1-B2-C4-C5 72°; C8 on C9 equatorial; C15 on C14 equatorial; hydrogen bond O3-H···O16 2.27 Å	0.0
2	H17-O1-B2-O3 -179°; O1-B2-O3-H18 2°; O1-B2-C4-C5 -105°; C8 on C9 equatorial; C15 on C14 equatorial; hydrogen bond O1-H···O16 2.26 Å	10.7
3	H17-O1-B2-O3 -1°; O1-B2-O3-H18 -179°; O1-B2-C4-C5 -115°; C8 on C9 equatorial; C15 on C14 equatorial	17.7

OB(O)[C@]12CC[C@H]1C[C@@H]1CSCN[C@@H]1CO2:

conformer	shape	relative energy (kJ/mol)
1	H17-O1-B2-O3 -179°; O1-B2-O3-H18 -180°; O1-B2-C4-C5 -127°; C8 on C9 axial; C15 on C14 equatorial; hydrogen bond O1-H···O16 2.06 Å	0.0
2	H17-O1-B2-O3 -178°; O1-B2-O3-H18 -179°; O1-B2-C4-C5 80°; C8 on C9 axial; C15 on C14 equatorial; hydrogen bond O3-H···O16 2.29 Å	4.3
3	H17-O1-B2-O3 2°; O1-B2-O3-H18 0°; O1-B2-C4-C5 67°; C8 on C9 axial; C15 on C14 equatorial	16.1

COC[C@H](C=O)Cc1ccc(N)cc1:

conformer	shape	relative energy (kJ/mol)
1	C1-O2-C3-C4 176°; O2-C3-C4-C5 65°; C3-C4-C5-O6 119°; C3-C4-C7-C8 -56°; C4-C7-C8-C9 -81°	0.0
2	C1-O2-C3-C4 -175°; O2-C3-C4-C5 -171°; C3-C4-C5-O6 -143°; C3-C4-C7-C8 50°; C4-C7-C8-C9 -93°	0.3
3	C1-O2-C3-C4 -180°; O2-C3-C4-C5 -173°; C3-C4-C5-O6 -4°; C3-C4-C7-C8 -172°; C4-C7-C8-C9 -104°	1.7
4	C1-O2-C3-C4 -179°; O2-C3-C4-C5 -61°; C3-C4-C5-O6 -122°; C3-C4-C7-C8 -64°; C4-C7-C8-C9 -68°	1.8
5	C1-O2-C3-C4 179°; O2-C3-C4-C5 -57°; C3-C4-C5-O6 -95°; C3-C4-C7-C8 -168°; C4-C7-C8-C9 -96°	2.5